Isomers of C14H13NO2, computed (gas phase, 298.15 K, ±1.1 kJ/mol)

isomer,enthalpy above the lowest of these (kJ/mol)
C#CC[C@H]1C[C@H]1/C=C\c1ccc([N+](=O)[O-])cc1,7
C#CC[C@H]1C[C@H]1/C=C/c1ccc([N+](=O)[O-])cc1,4
C#CC[C@H]1C[C@@H]1/C=C\c1ccc([N+](=O)[O-])cc1,2
C#CC[C@H]1C[C@@H]1/C=C/c1ccc([N+](=O)[O-])cc1,0